Bond strengths (computed, isolated molecules, 298.15 K, some bonds left out, machine-learned potential, ±2 kJ/mol):

**CSC1CCC(C(CCOc2ccc(O)cc2)C(=O)O)C1**

bond,radicals formed,bond dissociation enthalpy (kJ/mol)
C-H,CSC1CCC(C(CCOc2c[c]c(O)cc2)C(=O)O)C1 + [H],474.3
C-H,CSC1CCC(C(CCOc2[c]cc(O)cc2)C(=O)O)C1 + [H],469.4
C-O,CSC1CCC(C(CCOc2cc[c]cc2)C(=O)O)C1 + [OH],464.7
C-O,CSC1CCC(C([C]=O)CCOc2ccc(O)cc2)C1 + [OH],457.1
O-H,CSC1CCC(C(CCOc2ccc(O)cc2)C([O])=O)C1 + [H],456.0
C-O,CSC1CCC(C(CC[O])C(=O)O)C1 + Oc1cc[c]cc1,427.2
C-H,CSC1CCC(C([CH]COc2ccc(O)cc2)C(=O)O)C1 + [H],421.6
C-H,CSC1C[CH]C(C(CCOc2ccc(O)cc2)C(=O)O)C1 + [H],408.3
C-H,CSC1[CH]C(C(CCOc2ccc(O)cc2)C(=O)O)CC1 + [H],403.5
C-H,CSC1[CH]CC(C(CCOc2ccc(O)cc2)C(=O)O)C1 + [H],402.4
C-H,CSC1CCC(C(C[CH]Oc2ccc(O)cc2)C(=O)O)C1 + [H],401.8
C-H,CSC1CC[C](C(CCOc2ccc(O)cc2)C(=O)O)C1 + [H],393.2
C-H,[CH2]SC1CCC(C(CCOc2ccc(O)cc2)C(=O)O)C1 + [H],390.7
C-H,CSC1CCC([C](CCOc2ccc(O)cc2)C(=O)O)C1 + [H],383.5
C-C,CSC1CCC([CH]CCOc2ccc(O)cc2)C1 + O=[C]O,383.2
C-H,CS[C]1CCC(C(CCOc2ccc(O)cc2)C(=O)O)C1 + [H],380.4
C-C,[CH2]C(C(=O)O)C1CCC(SC)C1 + [CH2]Oc1ccc(O)cc1,371.4
C-C,CSC1CCC([CH]C(=O)O)C1 + [CH2]COc1ccc(O)cc1,350.2
O-H,CSC1CCC(C(CCOc2ccc([O])cc2)C(=O)O)C1 + [H],348.4
C-C,CSC1C[CH]CC1 + O=C(O)[CH]CCOc1ccc(O)cc1,334.3
C-S,[CH3] + O=C(O)C(CCOc1ccc(O)cc1)C1CCC([S])C1,309.2
C-S,C[S] + O=C(O)C(CCOc1ccc(O)cc1)C1C[CH]CC1,291.0
C-O,[CH2]CC(C(=O)O)C1CCC(SC)C1 + [O]c1ccc(O)cc1,265.4

**CSC1CCC(C=O)S1**

bond,radicals formed,bond dissociation enthalpy (kJ/mol)
C-H,CSC1C[CH]C(C=O)S1 + [H],418.0
C-H,CSC1[CH]CC(C=O)S1 + [H],413.1
C-H,[CH2]SC1CCC(C=O)S1 + [H],393.6
C-H,CSC1CCC([C]=O)S1 + [H],379.3
C-H,CS[C]1CCC(C=O)S1 + [H],370.8
C-H,CSC1CC[C](C=O)S1 + [H],336.5
C-C,CSC1CC[CH]S1 + [CH]=O,316.1
C-S,[CH3] + O=CC1CCC([S])S1,300.5
C-S,C[S] + O=CC1CC[CH]S1,274.5

**CSC1CCC(Cl)C(Br)N1**

bond,radicals formed,bond dissociation enthalpy (kJ/mol)
C-H,CSC1[CH]CC(Cl)C(Br)N1 + [H],439.5
N-H,CSC1CCC(Cl)C(Br)[N]1 + [H],427.9
C-H,CSC1C[CH]C(Cl)C(Br)N1 + [H],427.4
C-H,[CH2]SC1CCC(Cl)C(Br)N1 + [H],412.2
C-H,CSC1CCC(Cl)[C](Br)N1 + [H],397.3
C-H,CS[C]1CCC(Cl)C(Br)N1 + [H],376.8
C-S,[CH3] + [S]C1CCC(Cl)C(Br)N1,313.7
C-S,C[S] + ClC1CC[CH]NC1Br,284.8

**CSC1CCC2CCCC2S1**

bond,radicals formed,bond dissociation enthalpy (kJ/mol)
C-H,CSC1C[CH]C2CCCC2S1 + [H],416.3
C-H,CSC1[CH]CC2CCCC2S1 + [H],412.1
C-H,CSC1CCC2CC[CH]C2S1 + [H],408.6
C-H,CSC1CCC2[CH]CCC2S1 + [H],408.5
C-H,CSC1CCC2C[CH]CC2S1 + [H],404.6
C-H,CSC1CC[C]2CCCC2S1 + [H],396.1
C-H,[CH2]SC1CCC2CCCC2S1 + [H],394.8
C-H,CSC1CCC2CCC[C]2S1 + [H],379.5
C-H,CS[C]1CCC2CCCC2S1 + [H],374.7
C-S,[CH3] + [S]C1CCC2CCCC2S1,304.1
C-S,C[S] + [CH]1CCC2CCCC2S1,281.8

**CSC1CCC2CCCCCC2(Oc2nnn(C(=O)O)n2)CC1**

bond,radicals formed,bond dissociation enthalpy (kJ/mol)
C-O,CSC1CCC2CCCCCC2([O])CC1 + O=C(O)n1n[c]nn1,475.5
O-H,CSC1CCC2CCCCCC2(Oc2nnn(C([O])=O)n2)CC1 + [H],471.9
C-O,CSC1CCC2CCCCCC2(Oc2nnn([C]=O)n2)CC1 + [OH],466.8
C-H,CSC1CCC2C[CH]CCCC2(Oc2nnn(C(=O)O)n2)CC1 + [H],411.4
C-H,CSC1CCC2CC[CH]CCC2(Oc2nnn(C(=O)O)n2)CC1 + [H],411.1
C-H,CSC1C[CH]C2CCCCCC2(Oc2nnn(C(=O)O)n2)CC1 + [H],409.8
C-H,CSC1CCC2CCC[CH]CC2(Oc2nnn(C(=O)O)n2)CC1 + [H],408.7
C-H,CSC1C[CH]C2(Oc3nnn(C(=O)O)n3)CCCCCC2CC1 + [H],408.5
C-H,CSC1CCC2[CH]CCCCC2(Oc2nnn(C(=O)O)n2)CC1 + [H],407.3
C-H,CSC1CCC2CCCC[CH]C2(Oc2nnn(C(=O)O)n2)CC1 + [H],402.9
C-H,CSC1[CH]CC2CCCCCC2(Oc2nnn(C(=O)O)n2)CC1 + [H],401.5
C-H,CSC1[CH]CC2(Oc3nnn(C(=O)O)n3)CCCCCC2CC1 + [H],397.3
C-H,[CH2]SC1CCC2CCCCCC2(Oc2nnn(C(=O)O)n2)CC1 + [H],391.3
C-H,CSC1CC[C]2CCCCCC2(Oc2nnn(C(=O)O)n2)CC1 + [H],391.1
C-H,CS[C]1CCC2CCCCCC2(Oc2nnn(C(=O)O)n2)CC1 + [H],385.9
C-N,CSC1CCC2CCCCCC2(OC2=N[N]N=N2)CC1 + O=[C]O,359.0
C-S,[CH3] + O=C(O)n1nnc(OC23CCCCCC2CCC([S])CC3)n1,311.5
C-S,C[S] + O=C(O)n1nnc(OC23CC[CH]CCC2CCCCC3)n1,299.0
C-O,CSC1CC[C]2CCCCCC2CC1 + [O]c1nnn(C(=O)O)n1,296.2